Computed conformers of CC#C[SiH2]OCB(O)O (isolated molecules, atoms numbered as in the SMILES, hydrogens last, ±0.1 kcal/mol):

conformer: shape, ΔE (kcal/mol)
1: C3-Si4-O5-C6 59°; Si4-O5-C6-B7 -178°; O5-C6-B7-O8 0°; C6-B7-O8-H17 0°; C6-B7-O9-H18 -180°; hydrogen bond O8-H···O5 2.15 Å, 0.00
2: C3-Si4-O5-C6 73°; Si4-O5-C6-B7 -104°; O5-C6-B7-O8 -171°; C6-B7-O8-H17 -179°; C6-B7-O9-H18 2°, 1.13
3: C3-Si4-O5-C6 -59°; Si4-O5-C6-B7 173°; O5-C6-B7-O8 -1°; C6-B7-O8-H17 0°; C6-B7-O9-H18 0°; hydrogen bond O8-H···O5 2.14 Å, 2.56
4: C3-Si4-O5-C6 -75°; Si4-O5-C6-B7 102°; O5-C6-B7-O8 173°; C6-B7-O8-H17 -2°; C6-B7-O9-H18 -2°, 3.63
5: C3-Si4-O5-C6 -180°; Si4-O5-C6-B7 -176°; O5-C6-B7-O8 2°; C6-B7-O8-H17 180°; C6-B7-O9-H18 -180°, 8.63